Bond strengths of COC(=O)C(C)CCF, computed (isolated molecules, 298.15 K, machine-learned potential, ±0.5 kcal/mol)

bond: radicals formed, bond dissociation enthalpy (kcal/mol)
C-C: C[CH]C(=O)OC + [CH2]CF, 83.5
C-C: COC(=O)[CH]CCF + [CH3] (methyl radical), 83.9
C-O: [CH3] (methyl radical) + CC(CCF)C([O])=O, 88.2
C-H: COC(=O)[C](C)CCF + [H] (hydrogen atom), 90.8
C-C: CO[C]=O + C[CH]CCF, 92.8
C-C: [CH2]C(C)C(=O)OC + [CH2]F, 93.1
C-H: [CH2]OC(=O)C(C)CCF + [H] (hydrogen atom), 99.4
C-H: COC(=O)C(C)C[CH]F + [H] (hydrogen atom), 99.8
C-O: C[O] (methoxy radical) + CC([C]=O)CCF, 100.7
C-H: COC(=O)C(C)[CH]CF + [H] (hydrogen atom), 101.3
C-H: [CH2]C(CCF)C(=O)OC + [H] (hydrogen atom), 102.2
C-F: [CH2]CC(C)C(=O)OC + [F] (fluorine atom), 113.7